## Conformers of N#CC/N=C\CS (computed, gas phase, atoms numbered as in the SMILES, hydrogens last, machine-learned potential, ±0.4 kJ/mol)

conformer	shape	relative energy (kJ/mol)
1	C2-C3-N4-C5 64°; N4-C5-C6-S7 -114°; C5-C6-S7-H13 71°	0.0
2	C2-C3-N4-C5 66°; N4-C5-C6-S7 128°; C5-C6-S7-H13 -61°	4.6
3	C2-C3-N4-C5 72°; N4-C5-C6-S7 82°; C5-C6-S7-H13 56°	5.5
4	C2-C3-N4-C5 78°; N4-C5-C6-S7 88°; C5-C6-S7-H13 177°	8.3
5	C2-C3-N4-C5 -165°; N4-C5-C6-S7 116°; C5-C6-S7-H13 -58°	9.2